**Calculated conformers (isolated molecules, atoms numbered as in the SMILES, hydrogens last, ±0.4 kJ/mol)**

CP(C)c1cc([C@@H]2CO2)n[nH]1:

{"conformer": "1", "shape": "C1-P2-C4-C5 -49°; C5-C6-C7-C8 43°", "energy_above_the_lowest_kj_per_mol": 0.00}
{"conformer": "2", "shape": "C1-P2-C4-C5 127°; C5-C6-C7-C8 40°", "energy_above_the_lowest_kj_per_mol": 4.98}

CP(C)c1cc(CC(=O)O)n[nH]1:

{"conformer": "1", "shape": "C1-P2-C4-C5 49°; C5-C6-C7-C8 129°; C6-C7-C8-O9 -147°; C7-C8-O10-H22 -7°; hydrogen bond O10-H···N11 1.87 Å", "energy_above_the_lowest_kj_per_mol": 0.00}
{"conformer": "2", "shape": "C1-P2-C4-C5 58°; C5-C6-C7-C8 135°; C6-C7-C8-O9 -149°; C7-C8-O10-H22 -7°; hydrogen bond O10-H···N11 1.85 Å", "energy_above_the_lowest_kj_per_mol": 0.16}
{"conformer": "3", "shape": "C1-P2-C4-C5 54°; C5-C6-C7-C8 -48°; C6-C7-C8-O9 14°; C7-C8-O10-H22 -178°", "energy_above_the_lowest_kj_per_mol": 0.54}
{"conformer": "4", "shape": "C1-P2-C4-C5 55°; C5-C6-C7-C8 63°; C6-C7-C8-O9 113°; C7-C8-O10-H22 179°", "energy_above_the_lowest_kj_per_mol": 3.42}
{"conformer": "5", "shape": "C1-P2-C4-C5 152°; C5-C6-C7-C8 131°; C6-C7-C8-O9 -147°; C7-C8-O10-H22 -7°; hydrogen bond O10-H···N11 1.86 Å", "energy_above_the_lowest_kj_per_mol": 5.29}

CP(C)c1cc(CN)[nH]n1:

{"conformer": "1", "shape": "C1-P2-C4-C5 125°; C5-C6-C7-N8 151°; C6-C7-N8-H20 -72°", "energy_above_the_lowest_kj_per_mol": 0.00}
{"conformer": "2", "shape": "C1-P2-C4-C5 53°; C5-C6-C7-N8 -151°; C6-C7-N8-H20 72°", "energy_above_the_lowest_kj_per_mol": 4.09}
{"conformer": "3", "shape": "C1-P2-C4-C5 -137°; C5-C6-C7-N8 86°; C6-C7-N8-H20 57°", "energy_above_the_lowest_kj_per_mol": 9.08}
{"conformer": "4", "shape": "C1-P2-C4-C5 135°; C5-C6-C7-N8 30°; C6-C7-N8-H20 -178°", "energy_above_the_lowest_kj_per_mol": 10.96}
{"conformer": "5", "shape": "C1-P2-C4-C5 175°; C5-C6-C7-N8 27°; C6-C7-N8-H20 65°", "energy_above_the_lowest_kj_per_mol": 11.48}

CP(C)c1cc(CO)[nH]n1:

{"conformer": "1", "shape": "C1-P2-C4-C5 -135°; C5-C6-C7-O8 138°; C6-C7-O8-H20 -63°", "energy_above_the_lowest_kj_per_mol": 0.00}
{"conformer": "2", "shape": "C1-P2-C4-C5 -132°; C5-C6-C7-O8 163°; C6-C7-O8-H20 170°", "energy_above_the_lowest_kj_per_mol": 2.36}
{"conformer": "3", "shape": "C1-P2-C4-C5 51°; C5-C6-C7-O8 136°; C6-C7-O8-H20 -62°", "energy_above_the_lowest_kj_per_mol": 4.00}

CS(=O)(=O)c1cc(-c2ccc([N+](=O)[O-])cc2)[nH]n1:

{"conformer": "1", "shape": "C1-S2-C5-C6 132°; C6-C7-C8-C9 -27°; C10-C11-N12-O13 0°", "energy_above_the_lowest_kj_per_mol": 0.00}
{"conformer": "2", "shape": "C1-S2-C5-C6 -128°; C6-C7-C8-C9 -27°; C10-C11-N12-O13 0°", "energy_above_the_lowest_kj_per_mol": 0.03}

CS(=O)(=O)c1cc(C(=O)O)n[nH]1:

{"conformer": "1", "shape": "C1-S2-C5-C6 75°; C6-C7-C8-O9 -1°; C7-C8-O10-H17 0°; hydrogen bond O10-H···N11 2.13 Å", "energy_above_the_lowest_kj_per_mol": 0.00}
{"conformer": "2", "shape": "C1-S2-C5-C6 76°; C6-C7-C8-O9 -2°; C7-C8-O10-H17 -180°", "energy_above_the_lowest_kj_per_mol": 0.56}
{"conformer": "3", "shape": "C1-S2-C5-C6 78°; C6-C7-C8-O9 179°; C7-C8-O10-H17 180°", "energy_above_the_lowest_kj_per_mol": 3.90}